# Computed tautomers (isolated molecules, 298.15 K, from a machine-learned potential, ±0.02 eV)

tautomer A            tautomer B                ΔH (A to B) (eV)  ΔG (A to B) (eV)  B at equilibrium (%)
CN(C)CC(=O)CO         CN(C)CC(O)=CO             0.249             0.266             <1
CN(C)CC(=O)CO         CN(C)C=C(O)CO             0.347             0.338             <1
CN(C)CC(=O)CO         CN(C)CC(O)C=O             0.152             0.142             <1
CC(=O)Nc1nccc(C#N)n1  CC(=O)N=c1nc(C#N)cc[nH]1  0.537             0.535             <1
CC(=O)Nc1nccc(C#N)n1  C=C(O)Nc1nccc(C#N)n1      0.774             0.791             <1
CC(=O)Nc1nccc(C#N)n1  C=C(O)N=c1nccc(C#N)[nH]1  1.568             1.577             <1
CC(=O)Nc1nccc(C#N)n1  C=C(O)N=c1nc(C#N)cc[nH]1  1.516             1.530             <1